## Effects of one substituent (computed, gas phase, 298.15 K, from a machine-learned potential, ±0.5 kcal/mol)

### Bond dissociation enthalpy

| substituent | molecule | product | bond dissociation enthalpy (kcal/mol) |
| --- | --- | --- | --- |
| dimethylamino | CN(C)c1cccc(OCCc2ccccc2)c1 | CN(C)c1cccc([O])c1 + [CH2]Cc1ccccc1 | 67.1 |
| hydroxy | Oc1cccc(OCCc2ccccc2)c1 | [O]c1cccc(O)c1 + [CH2]Cc1ccccc1 | 67.6 |
| ethynyl | C#Cc1cccc(OCCc2ccccc2)c1 | C#Cc1cccc([O])c1 + [CH2]Cc1ccccc1 | 69.2 |
| cyano | N#Cc1cccc(OCCc2ccccc2)c1 | N#Cc1cccc([O])c1 + [CH2]Cc1ccccc1 | 71.1 |
| nitro | O=[N+]([O-])c1cccc(OCCc2ccccc2)c1 | [O]c1cccc([N+](=O)[O-])c1 + [CH2]Cc1ccccc1 | 71.5 |

### Deprotonation enthalpy

| substituent | molecule | product | deprotonation enthalpy (kcal/mol) |
| --- | --- | --- | --- |
| methylsulfonyl | CS(=O)(=O)CCCCC(=O)O | CS(=O)(=O)CCC[CH-]C(=O)O | 353.0 |
| chloro | O=C(O)CCCCCl | O=C(O)[CH-]CCCCl | 364.2 |
| fluoro | O=C(O)CCCCF | O=C(O)[CH-]CCCF | 364.8 |
| aminomethyl | NCCCCCC(=O)O | NCCCC[CH-]C(=O)O | 365.4 |
| dimethylamino | CN(C)CCCCC(=O)O | CN(C)CCC[CH-]C(=O)O | 367.6 |

| substituent | molecule | product | deprotonation enthalpy (kcal/mol) |
| --- | --- | --- | --- |
| nitro | CSCC(=O)CC(O)[N+](=O)[O-] | CSCC(=O)[CH-]C(O)[N+](=O)[O-] | 335.8 |
| cyano | CSCC(=O)CC(O)C#N | CSCC(=O)[CH-]C(O)C#N | 339.9 |
| 4-nitrophenyl | CSCC(=O)CC(O)c1ccc([N+](=O)[O-])cc1 | CSCC(=O)[CH-]C(O)c1ccc([N+](=O)[O-])cc1 | 341.6 |
| ethyl | CCC(O)CC(=O)CSC | CCC(O)[CH-]C(=O)CSC | 352.9 |
| H | CSCC(=O)CCO | CSCC(=O)[CH-]CO | 353.6 |